# Enthalpies of homolysis, calculated (gas phase, 298.15 K, some bonds left out, ±2 kJ/mol)

## ON=Cc1cc(B(O)O)ccc1O

bond: radicals formed, enthalpy of homolysis (kJ/mol)
N-O: [OH] (hydroxyl radical) + [N]=Cc1cc(B(O)O)ccc1O, 261.7
O-H: [O]N=Cc1cc(B(O)O)ccc1O + [H] (hydrogen atom), 369.0
O-H: [O]c1ccc(B(O)O)cc1C=NO + [H] (hydrogen atom), 402.0
C-H: ON=Cc1cc(B(O)O)[c]cc1O + [H] (hydrogen atom), 471.3
C-H: ON=Cc1[c]c(B(O)O)ccc1O + [H] (hydrogen atom), 472.0
O-H: [O]B(O)c1ccc(O)c(C=NO)c1 + [H] (hydrogen atom), 474.9
C-H: ON=Cc1cc(B(O)O)c[c]c1O + [H] (hydrogen atom), 480.2
C-C: [CH]=NO + OB(O)c1c[c]c(O)cc1, 488.7
C-O: ON=Cc1[c]ccc(B(O)O)c1 + [OH] (hydroxyl radical), 493.6
C-B: ON=Cc1c[c]ccc1O + O[B]O, 494.0
B-O: O[B]c1ccc(O)c(C=NO)c1 + [OH] (hydroxyl radical), 612.5

## ON=Cc1cc(COC23CCCCC2CCNC3)ccn1

N-O: [OH] (hydroxyl radical) + [N]=Cc1cc(COC23CCCCC2CCNC3)ccn1, 262.8
C-O: [CH2]c1ccnc(C=NO)c1 + [O]C12CCCCC1CCNC2, 297.2
C-H: ON=Cc1cc([CH]OC23CCCCC2CCNC3)ccn1 + [H] (hydrogen atom), 339.3
O-H: [O]N=Cc1cc(COC23CCCCC2CCNC3)ccn1 + [H] (hydrogen atom), 351.2
C-O: [O]Cc1ccnc(C=NO)c1 + C1CCC2CCNC[C]2C1, 367.5
C-H: ON=Cc1cc(COC23[CH]NCCC2CCCC3)ccn1 + [H] (hydrogen atom), 381.0
C-H: ON=Cc1cc(COC23CCCCC2C[CH]NC3)ccn1 + [H] (hydrogen atom), 386.6
N-H: ON=Cc1cc(COC23CCCCC2CC[N]C3)ccn1 + [H] (hydrogen atom), 398.6
C-H: ON=Cc1cc(COC23CCCC[C]2CCNC3)ccn1 + [H] (hydrogen atom), 411.7
C-H: ON=Cc1cc(COC23[CH]CCCC2CCNC3)ccn1 + [H] (hydrogen atom), 413.6
C-H: ON=Cc1cc(COC23CC[CH]CC2CCNC3)ccn1 + [H] (hydrogen atom), 413.7
C-H: ON=Cc1cc(COC23C[CH]CCC2CCNC3)ccn1 + [H] (hydrogen atom), 414.4
C-H: ON=Cc1cc(COC23CCC[CH]C2CCNC3)ccn1 + [H] (hydrogen atom), 417.1
C-H: ON=Cc1cc(COC23CCCCC2[CH]CNC3)ccn1 + [H] (hydrogen atom), 418.7
C-C: ON=Cc1c[c]ccn1 + [CH2]OC12CCCCC1CCNC2, 420.3
C-H: ON=[C]c1cc(COC23CCCCC2CCNC3)ccn1 + [H] (hydrogen atom), 444.3
C-H: ON=Cc1cc(COC23CCCCC2CCNC3)c[c]n1 + [H] (hydrogen atom), 450.3
C-C: [CH]=NO + [c]1cc(COC23CCCCC2CCNC3)ccn1, 452.3
C-H: ON=Cc1cc(COC23CCCCC2CCNC3)[c]cn1 + [H] (hydrogen atom), 475.0
C-H: ON=Cc1[c]c(COC23CCCCC2CCNC3)ccn1 + [H] (hydrogen atom), 476.9

## ON=Cc1cc(Cl)c[nH]1

N-O: [OH] (hydroxyl radical) + [N]=Cc1cc(Cl)c[nH]1, 270.7
O-H: [O]N=Cc1cc(Cl)c[nH]1 + [H] (hydrogen atom), 354.5
N-H: ON=CC1=CC(Cl)=C[N]1 + [H] (hydrogen atom), 381.0
C-Cl: ON=Cc1c[c]c[nH]1 + [Cl] (chlorine atom), 423.7
C-H: ON=Cc1[c]c(Cl)c[nH]1 + [H] (hydrogen atom), 507.1
C-H: ON=Cc1cc(Cl)[c][nH]1 + [H] (hydrogen atom), 508.2
C-C: [CH]=NO + Clc1c[c][nH]c1, 515.8